Bond strengths (calculated, gas phase, 298.15 K, ±2 kJ/mol)

CC(=O)C1CCN(O)C(=O)C1

bond	radicals formed	bond dissociation enthalpy (kJ/mol)
C-H	CC(=O)C1[CH]CN(O)C(=O)C1 + [H]	419.3
C-H	[CH2]C(=O)C1CCN(O)C(=O)C1 + [H]	401.5
C-H	CC(=O)C1[CH]C(=O)N(O)CC1 + [H]	394.7
C-H	CC(=O)C1C[CH]N(O)C(=O)C1 + [H]	382.2
C-H	CC(=O)[C]1CCN(O)C(=O)C1 + [H]	373.2
C-C	[CH3] + O=[C]C1CCN(O)C(=O)C1	355.5
O-H	CC(=O)C1CCN([O])C(=O)C1 + [H]	351.3
C-C	C[C]=O + O=C1C[CH]CCN1O	341.2
N-O	CC(=O)C1CC[N]C(=O)C1 + [OH]	299.0

CC(=O)C1CCN([N+](=O)[O-])C(=O)C1

bond	radicals formed	bond dissociation enthalpy (kJ/mol)
C-H	CC(=O)C1[CH]CN([N+](=O)[O-])C(=O)C1 + [H]	424.4
C-H	[CH2]C(=O)C1CCN([N+](=O)[O-])C(=O)C1 + [H]	402.0
C-H	CC(=O)C1C[CH]N([N+](=O)[O-])C(=O)C1 + [H]	398.9
C-H	CC(=O)C1[CH]C(=O)N([N+](=O)[O-])CC1 + [H]	391.0
C-H	CC(=O)[C]1CCN([N+](=O)[O-])C(=O)C1 + [H]	375.9
C-C	[CH3] + O=[C]C1CCN([N+](=O)[O-])C(=O)C1	357.5
C-C	C[C]=O + O=C1C[CH]CCN1[N+](=O)[O-]	341.7
N-N	CC(=O)C1CC[N]C(=O)C1 + O=[N+][O-]	185.3

CC(=O)C1CCNC(=O)C1

bond	radicals formed	bond dissociation enthalpy (kJ/mol)
N-H	CC(=O)C1CC[N]C(=O)C1 + [H]	450.2
C-H	CC(=O)C1[CH]CNC(=O)C1 + [H]	419.0
C-H	[CH2]C(=O)C1CCNC(=O)C1 + [H]	401.9
C-H	CC(=O)C1[CH]C(=O)NCC1 + [H]	392.2
C-H	CC(=O)C1C[CH]NC(=O)C1 + [H]	381.3
C-H	CC(=O)[C]1CCNC(=O)C1 + [H]	370.8
C-C	[CH3] + O=[C]C1CCNC(=O)C1	355.5
C-C	C[C]=O + O=C1C[CH]CCN1	341.8

CC(=O)N1CCC(Br)CC1=O

bond	radicals formed	bond dissociation enthalpy (kJ/mol)
C-H	[CH2]C(=O)N1CCC(Br)CC1=O + [H]	409.1
C-H	CC(=O)N1CC[C](Br)CC1=O + [H]	404.5
C-H	CC(=O)N1C[CH]C(Br)CC1=O + [H]	403.9
C-N	C[C]=O + O=C1CC(Br)CC[N]1	400.8
C-H	CC(=O)N1[CH]CC(Br)CC1=O + [H]	394.5
C-H	CC(=O)N1CCC(Br)[CH]C1=O + [H]	382.2
C-C	[CH3] + O=[C]N1CCC(Br)CC1=O	371.5
C-Br	CC(=O)N1CC[CH]CC1=O + [Br]	286.9